Computed reaction energies (isolated molecules, 298.15 K, machine-learned potential, ±3 kJ/mol)

| reaction | type | ΔH (kJ/mol) | ΔG (kJ/mol) |
| --- | --- | --- | --- |
| C=Cc1ccc(S)o1 + bromine, BrBr → Sc1ccc(C(Br)CBr)o1 | addition of bromine to the C=C bond | -103.0 | -56.0 |
| C=Cc1ccc(S)o1 + hydrogen chloride, Cl → CC(Cl)c1ccc(S)o1 | addition of hydrogen chloride to the C=C bond | -51.0 | -7.1 |
| C=Cc1ccc(S)o1 + hydrogen bromide, Br → Sc1ccc(CCBr)o1 | addition of hydrogen bromide to the C=C bond | -57.4 | -14.9 |
| C=Cc1ccc(S)o1 + methane, C → ethylene, C=C + Cc1ccc(S)o1 | exchange of groups with methane | 30.8 | 25.7 |
| C=Cc1ccc(S)o1 + nitric acid, O[N+](=O)[O-] → C=Cc1oc(S)cc1[N+](=O)[O-] + water, O | nitration of the aromatic ring with nitric acid | -113.0 | -107.6 |
| C=Cc1ccc(S)o1 + 1,3-butadiene, C=CC=C → Sc1ccc(C2CC=CCC2)o1 | Diels-Alder reaction with 1,3-butadiene | -154.1 | -93.4 |
| C=Cc1ccc(S)o1 + chlorine, ClCl → C=Cc1oc(S)cc1Cl + hydrogen chloride, Cl | chlorination of the aromatic ring | -111.2 | -109.6 |
| C=Cc1ccc(S)o1 + nitric acid, O[N+](=O)[O-] → C=Cc1cc([N+](=O)[O-])c(S)o1 + water, O | nitration of the aromatic ring with nitric acid | -120.2 | -112.4 |
| C=Cc1ccc(SC)o1 + chlorine, ClCl → C=Cc1oc(SC)cc1Cl + hydrogen chloride, Cl | chlorination of the aromatic ring | -105.9 | -103.5 |
| C=Cc1ccc(SC)o1 + 1,3-butadiene, C=CC=C → CSc1ccc(C2CC=CCC2)o1 | Diels-Alder reaction with 1,3-butadiene | -153.8 | -92.8 |
| C=Cc1ccc(SC)o1 + hydrogen peroxide, OO → C=Cc1ccc(S(C)=O)o1 + water, O | oxidation of the sulfur atom with hydrogen peroxide | -197.5 | -190.7 |
| C=Cc1ccc(SC)o1 + hydrogen, [H][H] → CCc1ccc(SC)o1 | hydrogenation of the C=C bond | -114.7 | -80.1 |
| C=Cc1ccc(SC)o1 + chlorine, ClCl → C=Cc1ccc(SCCl)o1 + hydrogen chloride, Cl | chlorination of a saturated carbon | -111.9 | -108.1 |
| C=Cc1ccc(SC)o1 + chlorine, ClCl → C=Cc1cc(Cl)c(SC)o1 + hydrogen chloride, Cl | chlorination of the aromatic ring | -109.7 | -108.0 |
| C=Cc1ccc(SC)o1 + hydrogen bromide, Br → CSc1ccc(CCBr)o1 | addition of hydrogen bromide to the C=C bond | -52.6 | -8.4 |
| C=Cc1ccc(SC)o1 + methane, C → ethylene, C=C + CSc1ccc(C)o1 | exchange of groups with methane | 36.8 | 32.7 |
| CC#Cc1ccc(-c2ccc(F)cc2)o1 + chlorine, ClCl → Fc1ccc(-c2ccc(C#CCCl)o2)cc1 + hydrogen chloride, Cl | chlorination of a saturated carbon | -99.3 | -94.7 |
| CC#Cc1ccc(-c2ccc(F)cc2)o1 + methane, C → propyne, C#CC + Cc1ccc(-c2ccc(F)cc2)o1 | exchange of groups with methane | 22.9 | 20.6 |
| CC#Cc1ccc(-c2ccc(F)cc2)o1 + chlorine, ClCl → CC#Cc1ccc(-c2ccc(F)c(Cl)c2)o1 + hydrogen chloride, Cl | chlorination of the aromatic ring | -111.3 | -108.2 |
| CC#Cc1ccc(-c2ccc(F)cc2)o1 + chlorine, ClCl → CC#Cc1oc(-c2ccc(F)cc2)cc1Cl + hydrogen chloride, Cl | chlorination of the aromatic ring | -110.6 | -108.3 |
| CC#Cc1ccc(-c2ccc(F)cc2)o1 + methane, C → C#Cc1ccc(-c2ccc(F)cc2)o1 + ethane, CC | exchange of groups with methane | 32.9 | 33.4 |
| CC#Cc1ccc(-c2ccc(F)cc2)o1 + nitric acid, O[N+](=O)[O-] → CC#Cc1cc([N+](=O)[O-])c(-c2ccc(F)cc2)o1 + water, O | nitration of the aromatic ring with nitric acid | -103.9 | -97.0 |
| CC#Cc1ccc(-c2ccc(F)cc2)o1 + hydrogen, [H][H] → CC=Cc1ccc(-c2ccc(F)cc2)o1 | hydrogenation of the C#C bond to C=C | -175.2 | -134.6 |
| CC#Cc1ccc(-c2ccc(F)cc2)o1 + nitric acid, O[N+](=O)[O-] → CC#Cc1ccc(-c2ccc(F)cc2[N+](=O)[O-])o1 + water, O | nitration of the aromatic ring with nitric acid | -96.5 | -90.0 |
| CC#Cc1ccc(OC(C)=O)o1 + chlorine, ClCl → CC#Cc1cc(Cl)c(OC(C)=O)o1 + hydrogen chloride, Cl | chlorination of the aromatic ring | -104.9 | -103.6 |
| CC#Cc1ccc(OC(C)=O)o1 + chlorine, ClCl → CC#Cc1oc(OC(C)=O)cc1Cl + hydrogen chloride, Cl | chlorination of the aromatic ring | -110.6 | -108.6 |
| CC#Cc1ccc(OC(C)=O)o1 + hydrogen, [H][H] → CC=Cc1ccc(OC(C)=O)o1 | hydrogenation of the C#C bond to C=C | -175.2 | -134.4 |
| CC#Cc1ccc(OC(C)=O)o1 + nitric acid, O[N+](=O)[O-] → CC#Cc1oc(OC(C)=O)cc1[N+](=O)[O-] + water, O | nitration of the aromatic ring with nitric acid | -108.6 | -102.8 |
| CC#Cc1ccc(OC(C)=O)o1 + chlorine, ClCl → CC(=O)Oc1ccc(C#CCCl)o1 + hydrogen chloride, Cl | chlorination of a saturated carbon | -99.9 | -95.6 |
| CC#Cc1ccc(OC(C)=O)o1 + water, O → CC#Cc1ccc(O)o1 + acetic acid, CC(=O)O | hydrolysis of the C(=O)-O bond | -12.1 | -19.1 |
| CC#Cc1ccc(OC(C)=O)o1 + methane, C → C#Cc1ccc(OC(C)=O)o1 + ethane, CC | exchange of groups with methane | 32.5 | 33.3 |
| CC#Cc1ccc(OC(C)=O)o1 + chlorine, ClCl → CC#Cc1ccc(OC(=O)CCl)o1 + hydrogen chloride, Cl | chlorination of a saturated carbon | -93.0 | -89.2 |
| CC#Cc1ccc([SiH3])o1 + chlorine, ClCl → [SiH3]c1ccc(C#CCCl)o1 + hydrogen chloride, Cl | chlorination of a saturated carbon | -98.8 | -94.8 |
| CC#Cc1ccc([SiH3])o1 + hydrogen, [H][H] → CC=Cc1ccc([SiH3])o1 | hydrogenation of the C#C bond to C=C | -175.4 | -134.5 |
| CC#Cc1ccc([SiH3])o1 + methane, C → C#Cc1ccc([SiH3])o1 + ethane, CC | exchange of groups with methane | 33.2 | 34.3 |
| CC#Cc1ccc([SiH3])o1 + nitric acid, O[N+](=O)[O-] → CC#Cc1oc([SiH3])cc1[N+](=O)[O-] + water, O | nitration of the aromatic ring with nitric acid | -109.2 | -104.0 |
| CC#Cc1ccc([SiH3])o1 + chlorine, ClCl → CC#Cc1oc([SiH3])cc1Cl + hydrogen chloride, Cl | chlorination of the aromatic ring | -110.0 | -108.4 |
| CC#Cc1ccc([SiH3])o1 + nitric acid, O[N+](=O)[O-] → CC#Cc1cc([N+](=O)[O-])c([SiH3])o1 + water, O | nitration of the aromatic ring with nitric acid | -119.9 | -112.1 |
| CC#Cc1ccc([SiH3])o1 + chlorine, ClCl → CC#Cc1cc(Cl)c([SiH3])o1 + hydrogen chloride, Cl | chlorination of the aromatic ring | -109.6 | -109.2 |
| CC(=O)Cc1ccc(-c2ccc(N)cc2)o1 + methylamine, CN → CN=C(C)Cc1ccc(-c2ccc(N)cc2)o1 + water, O | imine formation with methylamine | 0.1 | 4.4 |
| CC(=O)Cc1ccc(-c2ccc(N)cc2)o1 + chlorine, ClCl → CC(=O)Cc1cc(Cl)c(-c2ccc(N)cc2)o1 + hydrogen chloride, Cl | chlorination of the aromatic ring | -109.5 | -106.6 |
| CC(=O)Cc1ccc(-c2ccc(N)cc2)o1 + hydroxylamine, NO → CC(Cc1ccc(-c2ccc(N)cc2)o1)=NO + water, O | oxime formation | -44.8 | -36.2 |
| CC(=O)Cc1ccc(-c2ccc(N)cc2)o1 + water, O → CC(O)(O)Cc1ccc(-c2ccc(N)cc2)o1 | hydration of the carbonyl group | -27.2 | 24.3 |
| CC(=O)Cc1ccc(-c2ccc(N)cc2)o1 + chlorine, ClCl → CC(=O)C(Cl)c1ccc(-c2ccc(N)cc2)o1 + hydrogen chloride, Cl | chlorination of a saturated carbon | -108.7 | -106.4 |
| CC(=O)Cc1ccc(-c2ccc(N)cc2)o1 + methane, C → acetone, CC(C)=O + Cc1ccc(-c2ccc(N)cc2)o1 | exchange of groups with methane | 7.5 | -4.4 |
| CC(=O)Cc1ccc(-c2ccc(N)cc2)o1 + methanol, CO → COC(C)(O)Cc1ccc(-c2ccc(N)cc2)o1 | addition of methanol to the carbonyl group | -41.7 | 16.7 |
| CC(=O)Cc1ccc(-c2ccc(N)cc2)o1 + nitric acid, O[N+](=O)[O-] → CC(=O)Cc1ccc(-c2ccc(N)c([N+](=O)[O-])c2)o1 + water, O | nitration of the aromatic ring with nitric acid | -132.3 | -125.7 |